Conformers of C=CCCC(=O)C[C@@H](O)OC, calculated (isolated molecules, atoms numbered as in the SMILES, hydrogens last, machine-learned potential, ±0.4 kJ/mol)

{"conformer": "1", "shape": "C1-C2-C3-C4 117°; C2-C3-C4-C5 -74°; C3-C4-C5-O6 -11°; C4-C5-C7-C8 -114°; C5-C7-C8-O9 -65°; hydrogen bond O9-H···O6 2.01 Å", "delta_e_kj_per_mol": 0.0}
{"conformer": "2", "shape": "C1-C2-C3-C4 -117°; C2-C3-C4-C5 -176°; C3-C4-C5-O6 -102°; C4-C5-C7-C8 -130°; C5-C7-C8-O9 -62°; hydrogen bond O9-H···O6 1.93 Å", "delta_e_kj_per_mol": 1.0}
{"conformer": "3", "shape": "C1-C2-C3-C4 120°; C2-C3-C4-C5 -59°; C3-C4-C5-O6 119°; C4-C5-C7-C8 -131°; C5-C7-C8-O9 -63°; hydrogen bond O9-H···O6 1.93 Å", "delta_e_kj_per_mol": 1.1}
{"conformer": "4", "shape": "C1-C2-C3-C4 120°; C2-C3-C4-C5 -59°; C3-C4-C5-O6 121°; C4-C5-C7-C8 -126°; C5-C7-C8-O9 -63°; hydrogen bond O9-H···O6 1.94 Å", "delta_e_kj_per_mol": 1.1}
{"conformer": "5", "shape": "C1-C2-C3-C4 -116°; C2-C3-C4-C5 -177°; C3-C4-C5-O6 0°; C4-C5-C7-C8 173°; C5-C7-C8-O9 62°; hydrogen bond O9-H···O6 2.09 Å", "delta_e_kj_per_mol": 6.2}